## Geometry (calculated, gas phase, Å, at the energy minimum)

18
C7H8BrNO
C 0.768 -1.112 -2.419
C -0.481 1.036 2.039
C 0.794 0.167 0.172
H 1.763 1.319 2.933
C -1.655 0.756 1.346
Br 1.479 -2.824 -1.624
H -1.234 -1.098 -2.058
O 1.929 0.969 2.055
C -1.619 0.199 0.080
H 0.582 -1.376 -3.451
C -0.387 -0.093 -0.514
C 0.735 0.736 1.440
H 1.763 -0.083 -0.232
H -2.536 -0.003 -0.457
N -0.385 -0.618 -1.812
H 1.604 -0.430 -2.330
H -0.512 1.473 3.028
H -2.609 0.982 1.802
SMILES: Oc1cccc(NCBr)c1